Calculated positions (Å), relaxed molecules. Atoms in the order of the SMILES, hydrogens last

COCCC(=S)OCCO

atom x y z
C1 1.103 0.447 2.387
O2 1.039 0.117 1.013
C3 1.261 -1.263 0.801
C4 1.123 -1.562 -0.682
C5 -0.243 -1.139 -1.150
S6 -1.597 -2.016 -0.900
O7 -0.165 0.057 -1.719
C8 -1.365 0.819 -1.951
C9 -1.770 1.486 -0.652
O10 -0.707 2.230 -0.100
H11 0.365 -0.123 2.958
H12 0.888 1.507 2.478
H13 2.099 0.240 2.789
H14 0.525 -1.847 1.364
H15 2.264 -1.537 1.146
H16 1.880 -1.015 -1.242
H17 1.246 -2.632 -0.834
H18 -2.149 0.169 -2.335
H19 -1.069 1.557 -2.691
H20 -2.133 0.732 0.049
H21 -2.584 2.181 -0.857
H22 -0.017 1.596 0.129

Bonds of each atom but hydrogen, with their lengths:
C1: O2 1.415, H11 1.093, H12 1.085, H13 1.094
O2: C1 1.415, C3 1.414
C3: O2 1.414, C4 1.519, H14 1.095, H15 1.095
C4: C3 1.519, C5 1.505, H16 1.089, H17 1.088
C5: C4 1.505, S6 1.632, O7 1.327
S6: C5 1.632
O7: C5 1.327, C8 1.440
C8: O7 1.440, C9 1.515, H18 1.088, H19 1.086
C9: C8 1.515, O10 1.410, H20 1.092, H21 1.090
O10: C9 1.410, H22 0.965

Double bond: C5=S6

FC[C@@H]1CC[C@@H]1C1CC1

atom x y z
F1 0.076 -2.239 -1.005
C2 0.713 -1.160 -1.618
C3 1.267 -0.208 -0.592
C4 2.015 -0.893 0.579
C5 0.766 -0.684 1.466
C6 0.240 0.345 0.438
C7 -1.214 0.358 0.092
C8 -2.126 1.326 0.791
C9 -1.776 1.537 -0.656
H10 1.512 -1.573 -2.235
H11 -0.024 -0.671 -2.254
H12 1.830 0.552 -1.137
H13 2.334 -1.920 0.415
H14 2.866 -0.302 0.914
H15 0.138 -1.573 1.482
H16 0.925 -0.334 2.482
H17 0.546 1.354 0.731
H18 -1.640 -0.607 -0.148
H19 -1.680 1.991 1.516
H20 -3.129 1.003 1.026
H21 -1.096 2.342 -0.894
H22 -2.545 1.358 -1.392

Bonds of each atom but hydrogen, with their lengths:
F1: C2 1.395
C2: F1 1.395, C3 1.505, H10 1.091, H11 1.089
C3: C2 1.505, C4 1.549, C6 1.556, H12 1.092
C4: C3 1.549, C5 1.546, H13 1.088, H14 1.089
C5: C4 1.546, C6 1.547, H15 1.089, H16 1.086
C6: C3 1.556, C5 1.547, C7 1.495, H17 1.094
C7: C6 1.495, C8 1.502, C9 1.505, H18 1.082
C8: C7 1.502, C9 1.504, H19 1.080, H20 1.080
C9: C7 1.505, C8 1.504, H21 1.080, H22 1.079

N#CC/C=C(\CCl)C1CC1

atom x y z
N1 2.048 -0.615 3.622
C2 1.986 -0.843 2.490
C3 1.885 -1.129 1.056
C4 0.502 -0.854 0.536
C5 0.178 -0.016 -0.454
C6 1.183 0.818 -1.183
Cl7 1.645 0.035 -2.735
C8 -1.218 0.145 -0.934
C9 -2.399 -0.115 -0.053
C10 -2.044 1.299 -0.424
H11 2.126 -2.183 0.910
H12 2.648 -0.557 0.534
H13 -0.288 -1.426 1.006
H14 0.760 1.782 -1.448
H15 2.105 0.973 -0.634
H16 -1.345 -0.082 -1.985
H17 -2.217 -0.411 0.969
H18 -3.274 -0.556 -0.505
H19 -1.606 1.910 0.353
H20 -2.677 1.824 -1.124

Bonds of each atom but hydrogen, with their lengths:
N1: C2 1.156
C2: N1 1.156, C3 1.466
C3: C2 1.466, C4 1.503, H11 1.091, H12 1.087
C4: C3 1.503, C5 1.337, H13 1.083
C5: C4 1.337, C6 1.496, C8 1.485
C6: C5 1.496, Cl7 1.799, H14 1.086, H15 1.084
Cl7: C6 1.799
C8: C5 1.485, C9 1.496, C10 1.508, H16 1.083
C9: C8 1.496, C10 1.504, H17 1.079, H18 1.079
C10: C8 1.508, C9 1.504, H19 1.081, H20 1.080

Double bond: C4=C5
Triple bond: N1#C2

C#CC[C@@H](CC=O)[C@H]1CO1

atom x y z
C1 1.784 -2.007 1.535
C2 1.449 -0.885 1.248
C3 1.020 0.462 0.875
C4 -0.140 0.463 -0.134
C5 0.217 -0.248 -1.431
C6 1.233 0.472 -2.270
O7 1.701 1.553 -1.999
C8 -1.368 -0.162 0.467
C9 -2.422 0.653 1.063
O10 -2.587 0.079 -0.239
H11 2.092 -2.988 1.803
H12 1.861 1.005 0.446
H13 0.713 1.000 1.773
H14 -0.370 1.504 -0.367
H15 -0.678 -0.369 -2.050
H16 0.591 -1.259 -1.240
H17 1.539 -0.050 -3.193
H18 -1.256 -1.186 0.813
H19 -2.311 1.730 1.071
H20 -3.063 0.234 1.828

Bonds of each atom but hydrogen, with their lengths:
C1: C2 1.206, H11 1.063
C2: C1 1.206, C3 1.462
C3: C2 1.462, C4 1.537, H12 1.089, H13 1.091
C4: C3 1.537, C5 1.522, C8 1.503, H14 1.091
C5: C4 1.522, C6 1.502, H15 1.095, H16 1.095
C6: C5 1.502, O7 1.209, H17 1.104
O7: C6 1.209
C8: C4 1.503, C9 1.460, O10 1.429, H18 1.087
C9: C8 1.460, O10 1.432, H19 1.083, H20 1.082
O10: C8 1.429, C9 1.432

Double bond: C6=O7
Triple bond: C1#C2